Calculated enthalpies of homolysis (gas phase, 298.15 K, some bonds left out, ±0.02 eV):

O=[N+]([O-])c1ccc(CCOO)cc1:

bond	radicals formed	enthalpy of homolysis (eV)
C-C	O=[N+]([O-])c1cc[c]cc1 + [CH2]COO	4.556
C-O	[CH2]Cc1ccc([N+](=O)[O-])cc1 + [O]O	3.082
O-O	[O]CCc1ccc([N+](=O)[O-])cc1 + [OH] (hydroxyl radical)	1.941
C-H	O=[N+]([O-])c1[c]cc(CCOO)cc1 + [H] (hydrogen atom)	5.001
C-H	O=[N+]([O-])c1c[c]c(CCOO)cc1 + [H] (hydrogen atom)	4.904
C-H	O=[N+]([O-])c1ccc([CH]COO)cc1 + [H] (hydrogen atom)	3.891
O-H	[O]OCCc1ccc([N+](=O)[O-])cc1 + [H] (hydrogen atom)	3.742
C-N	O=[N+][O-] + OOCCc1cc[c]cc1	3.238

COC(=O)c1ncc(C(F)(F)F)cn1:

bond	radicals formed	enthalpy of homolysis (eV)
C-O	[CH3] (methyl radical) + [O]C(=O)c1ncc(C(F)(F)F)cn1	3.781
C-O	C[O] (methoxy radical) + O=[C]c1ncc(C(F)(F)F)cn1	4.277
C-C	CO[C]=O + FC(F)(F)c1cn[c]nc1	4.228
C-C	COC(=O)c1nc[c]cn1 + F[C](F)F	4.734
C-F	COC(=O)c1ncc([C](F)F)cn1 + [F] (fluorine atom)	5.077
C-H	[CH2]OC(=O)c1ncc(C(F)(F)F)cn1 + [H] (hydrogen atom)	4.305
C-H	COC(=O)c1n[c]c(C(F)(F)F)cn1 + [H] (hydrogen atom)	4.660

C#CC1CCC(Cl)CC1:

bond	radicals formed	enthalpy of homolysis (eV)
C-C	[C]#C + ClC1CC[CH]CC1	5.400
C-Cl	C#CC1CC[CH]CC1 + [Cl] (chlorine atom)	3.739
C-H	[C]#CC1CCC(Cl)CC1 + [H] (hydrogen atom)	5.759
C-H	C#C[C]1CCC(Cl)CC1 + [H] (hydrogen atom)	3.798
C-H	C#CC1[CH]CC(Cl)CC1 + [H] (hydrogen atom)	4.344
C-H	C#CC1C[CH]C(Cl)CC1 + [H] (hydrogen atom)	4.274
C-H	C#CC1CC[C](Cl)CC1 + [H] (hydrogen atom)	4.193

CN(C=O)CC=O:

bond	radicals formed	enthalpy of homolysis (eV)
C-N	[CH3] (methyl radical) + O=CC[N]C=O	4.049
C-N	C[N]CC=O + [CH]=O (formyl radical)	4.076
C-N	C[N]C=O + [CH2]C=O	3.708
C-C	[CH2]N(C)C=O + [CH]=O (formyl radical)	3.276
C-H	[CH2]N(C=O)CC=O + [H] (hydrogen atom)	4.113
C-H	CN([C]=O)CC=O + [H] (hydrogen atom)	4.130
C-H	CN([CH]C=O)C=O + [H] (hydrogen atom)	3.550
C-H	CN(C=O)C[C]=O + [H] (hydrogen atom)	3.880

O=P(O)(O)OC=Cc1ccccc1:

bond	radicals formed	enthalpy of homolysis (eV)
O-P	O=[P](O)OC=Cc1ccccc1 + [OH] (hydroxyl radical)	5.346
O-P	O=[P](O)O + [O]C=Cc1ccccc1	3.499
C-O	[O]P(=O)(O)O + [CH]=Cc1ccccc1	4.518
C-C	[CH]=COP(=O)(O)O + [c]1ccccc1 (phenyl radical)	5.169
O-H	[O]P(=O)(O)OC=Cc1ccccc1 + [H] (hydrogen atom)	4.399
C-H	O=P(O)(O)O[C]=Cc1ccccc1 + [H] (hydrogen atom)	4.847
C-H	O=P(O)(O)OC=[C]c1ccccc1 + [H] (hydrogen atom)	4.552
C-H	O=P(O)(O)OC=Cc1[c]cccc1 + [H] (hydrogen atom)	4.876
C-H	O=P(O)(O)OC=Cc1c[c]ccc1 + [H] (hydrogen atom)	4.881
C-H	O=P(O)(O)OC=Cc1cc[c]cc1 + [H] (hydrogen atom)	4.900

COCNC(=O)CBr:

bond	radicals formed	enthalpy of homolysis (eV)
C-O	[CH3] (methyl radical) + [O]CNC(=O)CBr	3.676
C-O	C[O] (methoxy radical) + [CH2]NC(=O)CBr	3.574
C-N	[CH2]OC + [NH]C(=O)CBr	4.263
C-N	COC[NH] + O=[C]CBr	4.245
C-C	COCN[C]=O + [CH2]Br	3.741
C-Br	[CH2]C(=O)NCOC + [Br] (bromine atom)	2.864
C-H	[CH2]OCNC(=O)CBr + [H] (hydrogen atom)	4.205
C-H	CO[CH]NC(=O)CBr + [H] (hydrogen atom)	4.098
N-H	COC[N]C(=O)CBr + [H] (hydrogen atom)	4.784
C-H	COCNC(=O)[CH]Br + [H] (hydrogen atom)	4.080

C=Cc1ccc(S(C)(=O)=O)cc1:

bond	radicals formed	enthalpy of homolysis (eV)
C-C	[CH]=C (vinyl radical) + CS(=O)(=O)c1cc[c]cc1	5.042
C-S	C=Cc1cc[c]cc1 + C[S](=O)=O	3.619
C-S	C=Cc1ccc([S](=O)=O)cc1 + [CH3] (methyl radical)	3.108
C-H	[CH]=Cc1ccc(S(C)(=O)=O)cc1 + [H] (hydrogen atom)	4.813
C-H	C=[C]c1ccc(S(C)(=O)=O)cc1 + [H] (hydrogen atom)	4.454
C-H	C=Cc1[c]cc(S(C)(=O)=O)cc1 + [H] (hydrogen atom)	4.881
C-H	C=Cc1c[c]c(S(C)(=O)=O)cc1 + [H] (hydrogen atom)	4.958
C-H	[CH2]S(=O)(=O)c1ccc(C=C)cc1 + [H] (hydrogen atom)	4.517

C1CC2CCCC23CSCOC3C1:

bond	radicals formed	enthalpy of homolysis (eV)
C-H	[CH]1CC2CCCC23CSCOC3C1 + [H] (hydrogen atom)	4.290
C-H	[CH]1CCC2OCSCC23CCCC13 + [H] (hydrogen atom)	4.272
C-H	C1C[C]2CCCC23CSCOC3C1 + [H] (hydrogen atom)	4.166
C-H	[CH]1CCC23CSCOC2CCCC13 + [H] (hydrogen atom)	4.211
C-H	[CH]1CC2CCCC3OCSCC23C1 + [H] (hydrogen atom)	4.156
C-H	[CH]1CCC2CCCC3OCSCC123 + [H] (hydrogen atom)	4.209
C-H	[CH]1SCOC2CCCC3CCCC132 + [H] (hydrogen atom)	4.081
C-H	[CH]1OC2CCCC3CCCC32CS1 + [H] (hydrogen atom)	4.029
C-H	C1C[C]2OCSCC23CCCC3C1 + [H] (hydrogen atom)	4.101
C-H	[CH]1CCC2CCCC23CSCOC13 + [H] (hydrogen atom)	4.332